## Isomers, computed (gas phase, 298.15 K, from a machine-learned potential, ±0.3 kcal/mol)

### C10H16FNO3

isomer	relative enthalpy (kcal/mol)
C=C[C@H]1CC[C@](CF)(OCC[N+](=O)[O-])C1	0.4
C=C[C@H]1CC[C@@](CF)(OCC[N+](=O)[O-])C1	0.0

### C17H26N3OP

isomer	relative enthalpy (kcal/mol)
CP(C)c1cccc(NC(=O)N[C@H]2CN[C@H]3CCC[C@H]3C2)c1	2.6
CP(C)c1cccc(NC(=O)N[C@H]2CN[C@@H]3CCC[C@H]3C2)c1	2.3
CP(C)c1cccc(NC(=O)N[C@H]2CN[C@@H]3CCC[C@@H]3C2)c1	1.4
CP(C)c1cccc(NC(=O)N[C@H]2CN[C@H]3CCC[C@@H]3C2)c1	0.0

### C13H16OS2

isomer	relative enthalpy (kcal/mol)
C=C[C@H](Cc1ccccc1)S/C=C\[S@](C)=O	1.5
C=C[C@H](Cc1ccccc1)S/C=C\[S@@](C)=O	1.4
C=C[C@H](Cc1ccccc1)S/C=C/[S@@](C)=O	0.5
C=C[C@H](Cc1ccccc1)S/C=C/[S@](C)=O	0.0